## Gate cut from copper, Cu36, computed

Root-mean-square spreads of the atoms along three axes (Å): as cut 6.0 × 2.4 × 0.9, relaxed 3.0 × 1.8 × 1.5

Energy released: 19.1 eV, error not measured

As cut (Å):
Cu -10.77 -0.02 3.62
Cu -10.79 1.83 5.38
Cu -8.98 0.01 5.37
Cu -8.95 1.77 3.57
Cu -7.20 -0.02 0.00
Cu -7.16 -0.00 3.59
Cu -7.17 1.78 -1.82
Cu -7.16 1.77 1.81
Cu -7.16 1.81 5.46
Cu -5.38 -0.03 -1.82
Cu -5.38 0.02 1.80
Cu -5.39 -0.01 5.41
Cu -5.38 1.82 -0.00
Cu -5.38 1.84 3.61
Cu -3.60 0.01 3.58
Cu -3.59 1.80 5.38
Cu -1.78 -0.00 5.37
Cu -1.83 1.79 3.59
Cu 0.00 0.07 3.60
Cu -0.00 1.78 5.40
Cu 1.84 0.00 5.40
Cu 1.80 1.76 3.56
Cu 3.58 -0.00 0.04
Cu 3.60 -0.02 3.57
Cu 3.63 1.81 -1.81
Cu 3.61 1.81 1.84
Cu 3.58 1.80 5.39
Cu 5.44 0.01 -1.83
Cu 5.40 0.01 1.81
Cu 5.38 -0.00 5.34
Cu 5.36 1.79 0.00
Cu 5.41 1.79 3.57
Cu 7.18 0.01 3.61
Cu 7.17 1.79 5.37
Cu 9.02 -0.03 5.35
Cu 9.02 1.78 3.62

Relaxed (Å):
Cu -5.10 -0.91 1.76
Cu -6.70 0.00 3.30
Cu -5.53 -2.19 3.89
Cu -5.00 1.61 2.44
Cu -3.08 0.45 1.54
Cu -3.35 -2.20 2.79
Cu -1.08 -0.14 -0.02
Cu -2.88 2.94 1.89
Cu -4.46 -0.11 4.06
Cu -3.10 -1.64 0.42
Cu -1.16 -1.48 1.92
Cu -3.31 -1.93 5.25
Cu -1.49 2.26 0.07
Cu -3.01 1.84 3.95
Cu -1.25 -2.66 4.09
Cu -2.97 0.42 5.96
Cu -0.90 -0.97 5.93
Cu -2.01 -0.37 3.88
Cu 0.42 -0.77 3.81
Cu -0.83 1.43 5.11
Cu 1.40 0.61 5.54
Cu -1.03 3.26 3.52
Cu -0.96 1.17 2.18
Cu 1.00 1.66 3.39
Cu 2.30 3.54 0.16
Cu 0.36 3.23 1.49
Cu 0.87 3.23 5.21
Cu 0.79 1.54 -0.21
Cu 0.95 -0.24 1.50
Cu 3.03 2.23 4.67
Cu 2.57 1.50 1.38
Cu 0.80 4.82 3.33
Cu 2.75 0.06 3.39
Cu 2.79 4.68 4.75
Cu 4.45 1.87 2.79
Cu 2.69 3.58 2.60


## Letter cut from copper chloride, Cu11Cl11

Root-mean-square spreads of the atoms along three axes (Å): as cut 3.9 × 3.2 × 0.9, relaxed 2.3 × 2.1 × 1.6

Energy released: 16.0 eV, ±2%


## Tree cut from magnesium oxide, Mg10O10, heated, 1.5 ps at each temperature

{"temperature (K)": "300", "bonds left from before heating": "94%", "pieces": "1", "outcome": "bends but holds"}
{"temperature (K)": "700", "bonds left from before heating": "94%", "pieces": "1", "outcome": "bends but holds"}
{"temperature (K)": "1100", "bonds left from before heating": "94%", "pieces": "1", "outcome": "bends but holds"}
{"temperature (K)": "1600", "bonds left from before heating": "94%", "pieces": "1", "outcome": "bends but holds"}
{"temperature (K)": "2200", "bonds left from before heating": "91%", "pieces": "1", "outcome": "bends but holds"}